# Geometry, calculated (gas phase, Å, at the energy minimum)

32
C10H14Cl2N3O2P
C 2.0462 0.0065 3.7643
C -1.8710 1.2542 -1.6569
N -1.1220 2.6278 -3.5060
H -2.3715 0.2395 0.1637
H -0.8762 1.1917 0.2022
H 3.1980 -0.9546 1.5071
H 0.5957 -3.5158 -0.5210
C -1.4878 0.5230 -0.4052
C -3.1367 1.2929 -2.1991
C 1.0286 -0.3536 1.5852
N -2.3563 2.6443 -4.0164
N 1.6958 -0.9664 2.7281
Cl -1.6131 -1.8891 -1.6691
H 0.2013 -0.4456 -1.3359
C -3.3293 2.0041 -3.3856
C -0.6500 -0.7121 -0.7127
O 1.7901 0.9862 -0.2515
H -4.3079 2.0566 -3.8416
C 1.1341 -2.7471 0.0296
Cl -4.4866 0.5129 -1.4664
C 2.0553 0.1788 0.6030
H 1.1104 -1.6904 3.1254
P -0.1008 -1.6326 0.8003
H 0.1213 1.9917 -2.0172
H 1.1781 0.5647 4.1262
H 2.7665 0.7172 3.3611
H 0.3854 0.4851 1.8721
H 2.5101 -0.5108 4.6002
H 1.8109 -2.2276 -0.6489
H 1.7141 -3.2316 0.8141
C -0.8996 1.9630 -2.3805
O 3.2670 -0.3628 0.7312
SMILES: CN[C@@H](C(=O)O)[P@](C)[C@@H](Cl)Cc1cnncc1Cl

32
C10H14Cl2N3O2P
C 2.0274 -1.2921 0.3996
H 0.1949 -2.4096 0.3938
C 1.7133 -0.5007 -0.8349
C 3.1951 -1.1655 1.1217
Cl 4.4440 -0.0718 0.6517
H -0.4051 3.3783 -0.4054
O -3.0633 2.4828 -0.9349
C 3.3712 -1.9550 2.2580
H 0.8873 -0.9716 -1.3654
H -2.1936 -1.0679 -2.6253
H 0.5700 3.3432 1.0834
C 1.3423 0.9509 -0.5144
C -1.4973 0.6586 -0.6770
Cl 1.2732 1.8603 -2.0651
P -0.1671 1.1200 0.5543
C -2.7505 1.4580 -0.3892
H -1.1847 3.2203 1.1818
H 2.5851 -0.4870 -1.4895
N -1.6531 -0.7850 -0.6303
H 2.1498 1.4194 0.0493
C -2.5896 -1.2822 -1.6335
H -1.9712 -1.0458 0.2954
H -4.2492 1.4754 0.7286
C -0.3150 2.9439 0.5879
H -2.6836 -2.3608 -1.5301
N 1.3360 -2.9845 1.9889
O -3.4839 0.9008 0.5992
H -1.1695 0.9603 -1.6732
C 1.1339 -2.2460 0.9061
N 2.4685 -2.8309 2.6779
H -3.5880 -0.8375 -1.5582
H 4.2731 -1.8786 2.8488
SMILES: CN[C@@H](C(=O)O)[P@](C)[C@H](Cl)Cc1cnncc1Cl

41
C18H19NO3
C -1.0287 2.0933 -3.2326
H -0.7069 -0.6812 3.1086
C 1.8880 -0.2738 -2.6854
C 0.7259 0.7937 1.4822
C 1.5528 -0.8123 -0.3539
C 1.2030 -2.1299 -0.6859
C -1.2872 -0.4744 2.2204
C -1.4593 0.6382 0.0951
H -0.4189 2.6910 3.0239
O -1.4427 1.2274 -2.1719
H 2.1432 1.1213 -1.0774
H 0.8834 2.7210 4.2097
H -3.2895 0.3136 -0.9658
H 0.0738 -2.7357 1.0414
H 0.9495 1.6233 0.8047
H 1.6983 -3.3961 0.9771
C -2.7350 0.0882 -0.0676
C -2.5603 -1.0034 2.0606
O -0.2329 2.5092 -0.7925
C 0.6478 2.5174 3.1676
H -1.4897 1.6935 -4.1284
C 1.5288 -1.5704 -3.0268
C 1.1836 -2.4812 -2.0334
H -4.2797 -1.1325 0.7745
C -3.2887 -0.7238 0.9100
H 0.8958 -3.4879 -2.3069
C 1.6114 -0.3833 1.0788
H 1.8998 0.8797 3.1194
N 0.9531 1.1290 2.8682
H 0.0544 2.0851 -3.3217
H 2.1679 0.4372 -3.4500
C 1.8826 0.1071 -1.3484
H 0.4422 -4.0388 -0.0918
C 0.8342 -3.1346 0.3691
H 1.1895 3.2314 2.5353
C -0.7185 0.3528 1.2513
C -0.9587 1.5583 -0.9658
H 1.5157 -1.8758 -4.0637
H -2.9796 -1.6361 2.8303
H -1.3638 3.1101 -3.0445
O 2.3153 -0.9503 1.8862
SMILES: CN[C@@H](C(=O)c1ccccc1C)c1ccccc1C(=O)OC

37
C11H18N2O5S
H 0.3610 0.1574 -1.0041
H 1.6671 4.1995 0.3984
C 0.7090 4.4246 0.8599
H 3.6927 -1.0218 0.1526
H -1.9681 -2.7225 -0.6194
H -1.9543 0.9772 -0.8768
H 1.6900 -1.4363 -3.0469
C -0.9118 -0.1344 1.3683
H -0.2297 -2.4919 -2.0088
O 1.2964 -1.7319 1.4100
C -0.4324 1.0907 1.7496
C 2.8238 -0.5785 -0.3290
N -0.4255 1.1739 3.1404
C 0.0406 -0.8717 -0.8428
H -0.0100 4.6748 0.0847
H -0.9952 -2.8623 0.8615
H 2.5887 0.3858 0.1145
H -3.1855 0.0286 -0.0251
C -0.8934 0.0402 3.5167
H -2.6366 -2.2215 0.9287
O 0.2498 3.3057 1.6252
C -2.2991 -0.0315 -0.6563
O -1.2266 -0.7988 2.5090
O 0.2008 2.1418 -0.2885
C -1.2113 -0.8377 0.0718
H -2.5551 -0.5269 -1.5891
S 1.4817 -1.6877 -0.0160
C -1.7266 -2.2541 0.3332
H 2.9801 -0.4907 -1.4004
H -1.0572 -0.3170 4.5169
C 0.0310 2.2027 0.9133
N -0.2388 -1.4845 -2.1070
C 0.6591 -1.0961 -3.1873
O 1.7359 -2.9130 -0.7276
H 0.8078 5.2359 1.5710
H 0.6517 -0.0109 -3.2811
H 0.2900 -1.5171 -4.1196
SMILES: CN[C@@H](C(C)(C)c1ocnc1C(=O)OC)S(C)(=O)=O

42
C11H23N5O2S
H 1.5353 -1.7733 1.4701
H 2.0741 1.0453 -2.3690
C 1.2439 -0.7595 -0.2979
H 0.8444 -2.7020 0.2936
H -2.9135 -1.4961 2.6385
C -0.7333 1.9391 2.8205
C 3.2637 -1.3126 -1.6731
H 3.8107 -0.4432 -1.3012
S -0.0070 0.3403 2.6138
H 1.9914 -0.1263 -3.6774
C -3.1738 -1.1044 1.6571
H 1.4799 2.2563 0.1124
C -0.2524 -0.2763 -0.2264
H -1.7676 1.8248 3.1188
N -0.0245 3.3659 -0.8419
H -0.6416 2.5126 1.9029
H -0.8361 -1.0281 -2.1830
C -0.8642 -0.4465 1.1977
C -0.3603 1.1738 -0.6073
C 1.7687 -1.0037 -1.7302
C 1.5605 0.1466 -2.7138
H -0.1364 2.3929 3.6093
C -1.1218 -1.1500 -1.1429
H 0.5174 0.4057 -2.8803
H -1.0029 -2.2013 -0.8750
N 1.5079 -1.9626 0.4787
H -2.1759 -0.8989 -1.0640
H -2.5365 0.4769 0.4930
H 3.4724 -2.1505 -1.0159
H 3.6391 -1.5384 -2.6713
H 1.8609 0.0186 0.1476
O 1.3943 0.5272 2.3322
H -4.1787 -0.6919 1.7141
H -0.7641 -1.4966 1.4803
C 0.5193 2.2459 -0.3703
H -1.8216 3.5893 -1.7734
N -1.4435 1.6627 -1.2192
H -3.1760 -1.9330 0.9394
H 1.2585 -1.8908 -2.1206
N -2.2435 -0.0414 1.3093
N -1.1824 2.9567 -1.3275
O -0.3847 -0.4533 3.7521
SMILES: CN[C@@H]([C@@](C)(c1cn[nH]n1)[C@@H](N)C(C)C)S(C)(=O)=O

42
C11H23N5O2S
S 2.7276 -0.1692 0.0897
C -1.2496 -0.1869 -0.9124
H -1.0595 -2.3404 0.6114
H -2.7227 1.4634 1.5318
H -3.0429 -0.1452 0.8946
C -2.7105 0.4000 1.7749
C -0.1511 0.2988 1.3366
H 0.2194 0.5587 -3.3215
H 0.6704 -1.5764 -2.0947
N 1.3066 -0.7938 -2.0658
C -0.0672 -2.0046 0.3224
H 4.8882 0.0885 -0.6338
H -1.8174 0.1353 4.3581
O 2.8043 0.9733 0.9683
N -2.8307 -0.4875 -2.2460
H 1.9802 0.7410 -3.3203
H -1.1306 1.5989 3.6783
H -0.0852 0.2213 4.0230
H 0.6380 -2.2041 1.1247
H -1.3468 -1.1371 2.3550
H 3.7718 1.0245 -1.6595
C 3.9429 0.0684 -1.1720
C -1.7478 1.0507 -1.3639
C 1.1522 -0.0692 -0.8278
O 2.9108 -1.4833 0.6372
H 0.7364 -0.0220 1.8908
H 1.2507 -0.6317 -4.1399
H -0.6051 2.2522 1.7561
C -0.0947 -0.5053 0.0047
N -2.7564 0.8317 -2.2045
C -1.0709 0.5094 3.6582
H 1.0588 1.0033 -1.0197
N -0.0745 1.7386 1.0668
C 1.1687 0.0156 -3.2695
N -1.9575 -1.1522 -1.5048
H 0.8896 2.0349 1.1613
H -1.4360 2.0428 -1.0994
C -1.3333 -0.0504 2.2596
H 0.2294 -2.6088 -0.5325
H 3.9015 -0.7564 -1.8734
H -3.5137 -0.9615 -2.8077
H -3.4431 0.2345 2.5655
SMILES: CN[C@@H]([C@](C)(c1cn[nH]n1)[C@@H](N)C(C)C)S(C)(=O)=O